Calculated enthalpies of isomers (gas phase, 298.15 K, machine-learned potential, ±0.3 kcal/mol):

C15H26FN5O

isomer: ΔH relative to the lowest isomer listed (kcal/mol)
CC[C@H]1CCC[C@]1(O[C@@H]1CN[C@H]1NC)[C@H](F)Nc1c[nH]cn1: 0.0
CC[C@H]1CCC[C@]1(O[C@H]1CN[C@H]1NC)[C@H](F)Nc1c[nH]cn1: 0.6
CC[C@H]1CCC[C@]1(O[C@@H]1CN[C@H]1NC)[C@@H](F)Nc1c[nH]cn1: 1.8
CC[C@H]1CCC[C@@]1(O[C@H]1CN[C@H]1NC)[C@H](F)Nc1c[nH]cn1: 2.0

C6H8F3NO3

N#CCC[C@H](O)[C@@H](O)OC(F)(F)F: 0.0
N#CCC[C@H](O)[C@H](O)OC(F)(F)F: 1.0